## Isomers (calculated, isolated molecules, 298.15 K)

### C9H17N5O2Si (±3 kJ/mol)

isomer: enthalpy above the lowest of these (kJ/mol)
CNC[Si@@](C)(c1nnc[nH]1)[C@H](/C=N/O)C(C)=O: 43
CC(=O)N/C=C\[C@@H](N)C[Si](C)(C)c1nnno1: 0

### C10H18F3OPS (±1.1 kJ/mol)

CS[C@@]1(C)CC[C@](OC(F)(F)F)(P(C)C)C1: 0
CS[C@@]1(C)CC[C@@](OC(F)(F)F)(P(C)C)C1: 0